Calculated positions (Å) and forces (eV/Å, ±0.009), distorted molecules. Atoms in the order of the SMILES, hydrogens last

C=CCCC(=S)OCS(C)(=O)=O:

Energy above the relaxed shape: 1.099 eV

atom	x (Å)	y (Å)	z (Å)	Fx (eV/Å)	Fy (eV/Å)	Fz (eV/Å)
C1	-0.473	2.097	0.468	5.804	1.063	-1.232
C2	-1.644	1.708	0.813	-2.950	0.931	-1.362
C3	-2.023	0.538	1.578	-1.676	1.396	1.582
C4	-0.930	-0.377	1.925	0.149	-0.827	2.980
C5	-0.393	-1.139	0.779	-1.474	0.042	-0.525
S6	-1.357	-1.911	-0.276	-0.117	-0.547	-0.189
O7	0.889	-0.969	0.673	2.345	-0.177	1.012
C8	1.670	-1.679	-0.268	-0.225	1.874	-0.277
S9	2.179	-0.437	-1.501	0.611	-2.183	-2.527
C10	0.725	-0.061	-2.376	-0.070	4.239	1.276
O11	2.962	-1.218	-2.452	-0.126	0.655	1.157
O12	2.698	0.751	-0.919	0.050	0.070	0.655
H13	-0.146	2.992	-0.175	-1.208	-1.314	1.141
H14	0.458	1.520	0.778	-1.270	0.697	-0.356
H15	-2.468	2.320	0.432	-0.035	-0.224	0.287
H16	-2.903	0.077	1.201	-0.370	-0.824	-1.041
H17	-2.514	0.998	2.465	0.698	-0.475	0.296
H18	-0.144	0.203	2.451	-0.124	-0.459	-0.492
H19	-1.336	-1.083	2.725	0.642	0.506	-1.166
H20	1.074	-2.447	-0.679	-0.477	-0.766	-0.980
H21	2.589	-2.067	0.124	0.363	0.045	0.685
H22	0.008	0.450	-1.680	0.609	-0.358	-0.656
H23	0.271	-0.858	-2.802	-1.072	-2.721	-1.127
H24	1.023	0.668	-3.177	-0.078	-0.641	0.860

O=C(O)c1cccc(Cc2ccccc2)c1:

Energy above the relaxed shape: 0.709 eV

atom	x (Å)	y (Å)	z (Å)	Fx (eV/Å)	Fy (eV/Å)	Fz (eV/Å)
O1	0.973	-2.596	-3.790	-0.543	0.623	0.526
C2	1.258	-1.411	-3.737	1.603	-2.919	-2.195
O3	2.137	-0.953	-4.673	-1.018	3.822	2.619
C4	0.855	-0.473	-2.759	-1.614	1.478	2.490
C5	1.316	0.858	-2.776	-2.128	-0.723	1.444
C6	0.779	1.744	-1.818	0.821	0.057	-0.057
C7	-0.118	1.302	-0.835	1.337	2.060	-0.383
C8	-0.539	0.011	-0.806	-0.980	-1.933	0.476
C9	-1.500	-0.461	0.269	-0.851	0.168	-0.519
C10	-1.044	-0.134	1.648	1.788	-1.807	0.262
C11	0.145	-0.796	2.117	-1.283	2.188	1.570
C12	0.602	-0.482	3.409	-0.370	-0.163	0.090
C13	-0.146	0.396	4.243	0.640	0.257	-0.337
C14	-1.280	1.057	3.747	1.160	-1.681	0.446
C15	-1.730	0.705	2.483	-0.923	1.215	-0.235
C16	-0.085	-0.907	-1.738	2.152	3.005	-1.737
H17	2.343	-1.630	-5.233	0.658	-2.984	-2.117
H18	1.942	1.167	-3.553	0.978	0.510	-0.820
H19	1.165	2.774	-1.781	-0.389	-0.528	-0.075
H20	-0.384	2.013	-0.049	-0.200	-0.322	-0.266
H21	-2.501	-0.019	0.129	0.340	0.023	-0.155
H22	-1.654	-1.534	0.140	0.126	-0.008	0.158
H23	0.688	-1.453	1.500	0.488	-0.666	-0.713
H24	1.525	-0.952	3.793	-0.653	0.308	-0.204
H25	0.222	0.625	5.254	-0.199	-0.176	-0.551
H26	-1.831	1.690	4.400	-0.379	0.510	0.187
H27	-2.645	1.176	2.119	0.191	-0.150	-0.017
H28	-0.394	-1.883	-1.781	-0.752	-2.161	0.108

COC(=O)[C@H]1C(=O)NC(=O)[C@@H]1F:

Energy above the relaxed shape: 6.437 eV

atom	x (Å)	y (Å)	z (Å)	Fx (eV/Å)	Fy (eV/Å)	Fz (eV/Å)
C1	-2.097	-2.344	0.412	0.453	-6.017	-14.855
O2	-1.612	-1.181	-0.417	0.141	-3.431	3.422
C3	-0.469	-1.130	0.183	7.633	6.813	3.455
O4	0.256	-1.522	1.221	-4.823	-0.096	-4.941
C5	0.205	0.336	-0.471	-1.328	-2.930	-0.007
C6	-0.246	1.647	0.198	-5.709	-2.487	1.270
O7	-1.564	1.771	0.574	7.795	0.524	-1.801
N8	0.923	2.395	0.383	-2.622	-0.650	-1.216
C9	2.007	1.953	-0.370	4.987	-1.397	4.097
O10	3.167	2.475	-0.251	-4.534	-1.446	-1.648
C11	1.717	0.299	-0.478	-2.338	5.659	-3.124
F12	2.275	-0.053	-1.625	0.584	-1.283	-1.714
H13	-3.062	-2.575	-0.202	1.476	-0.016	1.160
H14	-2.407	-2.139	1.233	-2.392	2.637	10.356
H15	-1.356	-3.271	0.097	-1.964	2.433	1.829
H16	-0.290	0.147	-1.441	0.792	1.155	-0.103
H17	0.748	3.335	0.555	0.257	2.093	0.673
H18	2.101	-0.236	0.275	1.592	-1.561	3.148